**Reaction enthalpies from bond strengths, calculated (isolated molecules, 298.15 K, bond dissociation enthalpies in kJ/mol, machine-learned potential, ±2 kJ/mol)**

NC(CO)C(=O)OCO + [H][H] → CO + NCC(=O)OCO
Broken: C-C in NC(CO)C(=O)OCO 288.8, H-H in [H][H] 435.4
Formed: C-H in CO 401.6, C-H in NCC(=O)OCO 334.7
ΔH = 724.2 - 736.3 = -12.1 kJ/mol